# Interaction energies, computed (gas phase, molecules kept rigid in the shapes that they have in contact, zero with the same shapes far apart, ±0.1 kcal/mol)

## methanol (CO) and formamide (NC=O), H···O

distance (Å): interaction energy (kcal/mol)
1.49: -4.3
1.69: -9.5
1.89: -10.6
2.09: -10.0
2.29: -8.7
2.59: -6.6
2.89: -4.8
3.39: -2.8
3.89: -1.7
4.89: -0.7
5.89: -0.4
7.89: -0.1

## hydrogen fluoride (F) and cyclopentadiene (C1=CCC=C1), H···C

1.81: -2.3
2.01: -4.8
2.21: -5.3
2.41: -5.0
2.61: -4.4
2.91: -3.3
3.21: -2.5
3.71: -1.5
4.21: -0.9
5.21: -0.4
6.21: -0.2
8.21: -0.1

## O=CCC[SiH3] and ammonia (N), Si···N

2.87: -3.4
3.07: -4.6
3.27: -4.9
3.47: -4.7
3.67: -4.2
3.97: -3.4
4.27: -2.6
4.77: -1.5
5.27: -0.9
6.27: -0.3
7.27: -0.1
9.27: 0.0

## hydrogen fluoride (F) and methyl formate (COC=O), H···O

1.32: -1.5
1.52: -8.2
1.72: -9.5
1.92: -8.8
2.12: -7.5
2.42: -5.6
2.72: -4.0
3.22: -2.3
3.72: -1.3
4.72: -0.5
5.72: -0.2
7.72: -0.1

## O=C=CC1CC1 and chlorobenzene (Clc1ccccc1), C···C

3.08: -2.0
3.28: -3.7
3.48: -4.0
3.68: -3.8
3.88: -3.4
4.18: -2.6
4.48: -2.0
4.98: -1.2
5.48: -0.7
6.48: -0.3
7.48: -0.2
9.48: -0.1

## O[C@@H]1O[C@@H]1F and hydrogen fluoride (F), O···H

1.34: -0.1
1.54: -6.4
1.74: -7.7
1.94: -7.0
2.14: -5.9
2.44: -4.1
2.74: -2.8
3.24: -1.5
3.74: -0.8
4.74: -0.3
5.74: -0.1
7.74: 0.0